Reaction enthalpies from bond strengths (computed, isolated molecules, 298.15 K, bond dissociation enthalpies in kcal/mol, from a machine-learned potential, ±0.4 kcal/mol)

O=C(CS)OCS + [H][H] -> OCS + O=CCS: ΔH 7.3 kcal/mol
  broken: O-C in O=C(CS)OCS 98.5, H-H in [H][H] 104.1
  formed: O-H in OCS 105.6, C-H in O=CCS 89.7